## Calculated tautomeric equilibria (isolated molecules, 298.15 K, machine-learned potential, ±0.4 kcal/mol)

| tautomer A | tautomer B | ΔH (A to B) (kcal/mol) | ΔG (A to B) (kcal/mol) | B at equilibrium (%) |
| --- | --- | --- | --- | --- |
| CCCCCC[N+](=O)[O-] | CCCCCC=[N+]([O-])O | 11.8 | 12.4 | <1 |
| CC(=O)OC(C)COC(F)(F)F | C=C(O)OC(C)COC(F)(F)F | 26.8 | 27.2 | <1 |
| C#CCCCC(N)=O | C#CCCCC(=N)O | 11.8 | 12.3 | <1 |
| C#CCCCC(N)=O | C#CCCC=C(N)O | 23.0 | 23.5 | <1 |
| C#CCC(=O)OCCC | C#CC=C(O)OCCC | 17.6 | 17.7 | <1 |
| O=C(O)c1ccc(Cl)[nH]1 | O=C(O)C1C=CC(Cl)=N1 | 17.6 | 17.5 | <1 |
| O=C(O)c1ccc(Cl)[nH]1 | OC(O)=C1C=CC(Cl)=N1 | 21.8 | 22.0 | <1 |
| CC(=O)COC(=O)c1cccc(O)c1 | C=C(O)COC(=O)C1=CC=CC(=O)C1 | 27.9 | 27.8 | <1 |
| CC(=O)COC(=O)c1cccc(O)c1 | C=C(O)COC(=O)c1cccc(O)c1 | 9.3 | 10.1 | <1 |
| CC(=O)COC(=O)c1cccc(O)c1 | CC(=O)COC(=O)C1=CC=CC(=O)C1 | 18.0 | 17.0 | <1 |
| CC(=O)COC(=O)c1cccc(O)c1 | CC(O)=COC(=O)C1=CC=CC(=O)C1 | 27.0 | 26.1 | <1 |